Reaction thermochemistry (calculated, gas phase, 298.15 K, ±0.5 to 1 kcal/mol)

reaction: type | reaction enthalpy (kcal/mol)
- SC1CCN=N1 + ClCl -> SC1N=NCC1Cl + Cl: chlorination of a saturated carbon | -28.6
- SC1CCN=N1 + ClCl -> SC1CC(Cl)N=N1 + Cl: chlorination of a saturated carbon | -28.3
- CS(=O)(=O)c1ccc2ccc(C(=O)O)cc2n1 + ClCl -> CS(=O)(=O)c1ccc2c(Cl)cc(C(=O)O)cc2n1 + Cl: chlorination of the aromatic ring | -28.0
- CS(=O)(=O)c1ccc2ccc(C(=O)O)cc2n1 + CN -> CNC(=O)c1ccc2ccc(S(C)(=O)=O)nc2c1 + O: condensation of the acid with methylamine | -6.4
- CS(=O)(=O)c1ccc2ccc(C(=O)O)cc2n1 + O[N+](=O)[O-] -> CS(=O)(=O)c1cc([N+](=O)[O-])c2ccc(C(=O)O)cc2n1 + O: nitration of the aromatic ring with nitric acid | -22.1
- CS(=O)(=O)c1ccc2ccc(C(=O)O)cc2n1 + CO -> COC(=O)c1ccc2ccc(S(C)(=O)=O)nc2c1 + O: esterification with methanol | -5.2
- CC(O)(O)Oc1ccccc1 + ClCl -> CC(O)(O)Oc1ccccc1Cl + Cl: chlorination of the aromatic ring | -29.7
- CC(O)(O)Oc1ccccc1 -> C=C(O)Oc1ccccc1 + O: loss of water | 20.9
- CC(O)(O)Oc1ccccc1 + O[N+](=O)[O-] -> CC(O)(O)Oc1ccc([N+](=O)[O-])cc1 + O: nitration of the aromatic ring with nitric acid | -31.1
- CC(O)(O)Oc1ccccc1 + C -> CC + OC(O)Oc1ccccc1: exchange of groups with methane | 7.3
- COC(=O)C(N)C(=O)OCC(F)(F)F + C -> CC(F)(F)F + COC(=O)C(N)C(=O)OC: exchange of groups with methane | -1.5
- COC(=O)C(N)C(=O)OCC(F)(F)F + ClCl -> COC(=O)C(N)C(=O)OC(Cl)C(F)(F)F + Cl: chlorination of a saturated carbon | -25.2
- COC(=O)C(N)C(=O)OCC(F)(F)F + ClCl -> NC(C(=O)OCCl)C(=O)OCC(F)(F)F + Cl: chlorination of a saturated carbon | -27.6
- COC(=O)C(N)C(=O)OCC(F)(F)F + O -> COC(=O)C(N)C(=O)O + OCC(F)(F)F: hydrolysis of the C(=O)-O bond | 0.9
- Cc1cncn1CCO + C -> CCn1cncc1C + CO: exchange of groups with methane | 6.3
- Cc1cncn1CCO + ClCl -> OCCn1cncc1CCl + Cl: chlorination of a saturated carbon | -27.2
- Cc1cncn1CCO + ClCl -> Cc1cnc(Cl)n1CCO + Cl: chlorination of the aromatic ring | -28.5
- Cc1cncn1CCO + O[N+](=O)[O-] -> Cc1c([N+](=O)[O-])ncn1CCO + O: nitration of the aromatic ring with nitric acid | -29.2
- OCc1cc(CO)[nH]n1 -> O=Cc1cc(CO)n[nH]1 + [H][H]: loss of hydrogen from the alcohol | 14.9
- OCc1cc(CO)[nH]n1 + C -> CO + Cc1cc(CO)[nH]n1: exchange of groups with methane | 4.7
- OCc1cc(CO)[nH]n1 + ClCl -> OCc1cc(C(O)Cl)[nH]n1 + Cl: chlorination of a saturated carbon | -31.7
- OCc1cc(CO)[nH]n1 + C -> CO + Cc1cc(CO)n[nH]1: exchange of groups with methane | 4.3
- CC(=O)CC(NB(O)O)C(=O)O + ClCl -> CC(=O)CC(Cl)(NB(O)O)C(=O)O + Cl: chlorination of a saturated carbon | -23.4
- CC(=O)CC(NB(O)O)C(=O)O + O -> CC(O)(O)CC(NB(O)O)C(=O)O: hydration of the carbonyl group | -2.8
- CC(=O)CC(NB(O)O)C(=O)O -> CC(=O)CCNB(O)O + O=C=O: loss of carbon dioxide | -5.8
- CC(=O)CC(NB(O)O)C(=O)O + CN -> CNC(=O)C(CC(C)=O)NB(O)O + O: condensation of the acid with methylamine | -8.4